Computed electron affinities of radicals (isolated molecules, 298.15 K, from a machine-learned potential, ±1.8 kJ/mol):

| radical | anion | electron affinity (kJ/mol) |
| --- | --- | --- |
| C#CC(=O)[CH]F | C#CC(=O)[CH-]F | 213.2 |
| [C]#CC(=O)CF | [C-]#CC(=O)CF | 385.0 |